Isomers (calculated, gas phase, 298.15 K)

C11H20 (±0.2 kcal/mol)

| isomer | enthalpy above the lowest of these (kcal/mol) |
| --- | --- |
| C=C[C@@H](C)C[C@@H](C=C)C(C)C | 0.0 |
| C=C[C@@H](C)C[C@H](C=C)C(C)C | 0.8 |

C13H17N3O5S2 (±0.3 kcal/mol)

| isomer | enthalpy above the lowest of these (kcal/mol) |
| --- | --- |
| CC(=O)Nc1cnc(CC(=O)[C@@H]2SCOC[C@@H]2S(C)(=O)=O)cn1 | 0.0 |
| CC(=O)Nc1cnc(CC(=O)[C@@H]2SCOC[C@H]2S(C)(=O)=O)cn1 | 0.8 |

C8H13NO3 (±0.2 kcal/mol)

| isomer | enthalpy above the lowest of these (kcal/mol) |
| --- | --- |
| COC(=O)[C@@H]1CCC(=O)[C@@H](N)C1 | 0.0 |
| COC(=O)[C@@H]1CCC(=O)[C@H](N)C1 | 0.0 |

C11H8N8O4S (±1 kcal/mol)

| isomer | enthalpy above the lowest of these (kcal/mol) |
| --- | --- |
| CC(=O)Nc1ccc(Oc2nc[nH]n2)nc1C(=O)Oc1nnns1 | 0.0 |
| O=C(Oc1cc(NS(=O)(=O)c2ncncn2)[nH]n1)c1cncnc1 | 5.5 |
| C#Cn1nc(OC(=O)c2nc(Oc3ncc(OC)s3)n[nH]2)nc1N | 57.4 |

C9H7NO3 (±0.2 kcal/mol)

| isomer | enthalpy above the lowest of these (kcal/mol) |
| --- | --- |
| O=C/C=C/c1ccc([N+](=O)[O-])cc1 | 0.0 |
| O=C/C=C\c1ccc([N+](=O)[O-])cc1 | 5.2 |

C14H22N4O4 (±0.3 kcal/mol)

| isomer | enthalpy above the lowest of these (kcal/mol) |
| --- | --- |
| CCOc1ncn(CO[C@@H]2[C@@H]3[C@H](O)CC[C@@]3(C(N)=O)[C@H]2C)n1 | 0.0 |
| CCOc1ncn(CO[C@@H]2[C@@H]3[C@@H](O)CC[C@@]3(C(N)=O)[C@H]2C)n1 | 0.7 |
| CCOc1ncn(CO[C@@H]2[C@@H]3[C@H](O)CC[C@@]3(C(N)=O)[C@@H]2C)n1 | 0.8 |
| CCOc1ncn(CO[C@@H]2[C@@H]3[C@@H](O)CC[C@@]3(C(N)=O)[C@@H]2C)n1 | 1.3 |

C11H18F3NO (±0.3 kcal/mol)

| isomer | enthalpy above the lowest of these (kcal/mol) |
| --- | --- |
| FC(F)(F)O[C@@]12CCCC[C@H]1CCCNC2 | 0.0 |
| FC(F)(F)O[C@@]12CCCC[C@@H]1CCCNC2 | 2.7 |

C4H5BrClNO2 (±0.19 kcal/mol)

| isomer | enthalpy above the lowest of these (kcal/mol) |
| --- | --- |
| O=C(CBr)O/N=C/CCl | 0.0 |
| O=C(CBr)O/N=C\CCl | 0.6 |